## Acidities, computed (isolated molecules, 298.15 K, from a machine-learned potential, ±0.5 kcal/mol)

### N#CC(O)(F)CN

| ion formed | atom | deprotonation enthalpy (kcal/mol) |
| --- | --- | --- |
| N#CC([O-])(F)CN | O | 334.9 |

### N#CC(O)(F)Cc1ccccc1

| ion formed | atom | deprotonation enthalpy (kcal/mol) |
| --- | --- | --- |
| N#CC([O-])(F)Cc1ccccc1 | O | 333.5 |

### N#CC(O)(O)Cc1ccc(C(F)(F)F)cc1

| ion formed | atom | deprotonation enthalpy (kcal/mol) |
| --- | --- | --- |
| N#CC([O-])(O)Cc1ccc(C(F)(F)F)cc1 | O | 334.2 |